**Bonds broken and formed (computed, gas phase, 298.15 K, bond dissociation enthalpies in kJ/mol, ±2 kJ/mol)**

C=CC(CF)OCC=CCC(=O)O + C → CF + C=CC(C)OCC=CCC(=O)O
Broken: F-C in C=CC(CF)OCC=CCC(=O)O 472.1, C-H in C 438.0
Formed: F-C in CF 461.5, C-H in C=CC(C)OCC=CCC(=O)O 430.7
ΔH = 910.1 - 892.2 = 17.9 kJ/mol